# Bonds broken and formed (calculated, gas phase, 298.15 K, bond dissociation enthalpies in kcal/mol, ±0.6 kcal/mol)

O=[N+]([O-])c1ccc(Br)nc1 + F -> O=[N+]([O-])c1ccc(F)nc1 + Br
Broken: C-Br in O=[N+]([O-])c1ccc(Br)nc1 77.5, F-H in F 136.3
Formed: C-F in O=[N+]([O-])c1ccc(F)nc1 126.6, Br-H in Br 87.2
ΔH = 213.8 - 213.8 = 0.0 kcal/mol

CCc1ccccc1Cc1ccccc1 + O -> CO + Cc1ccccc1Cc1ccccc1
Broken: C-C in CCc1ccccc1Cc1ccccc1 77.7, O-H in O 118.6
Formed: C-O in CO 91.8, C-H in Cc1ccccc1Cc1ccccc1 90.0
ΔH = 196.3 - 181.8 = 14.5 kcal/mol